## Electron affinities of radicals (computed, isolated molecules, 298.15 K, from a machine-learned potential, ±3 kJ/mol)

radical,anion,electron affinity (kJ/mol)
Cc1ccc(C=CC(=O)O[CH]S(C)(=O)=O)cc1,Cc1ccc(C=CC(=O)O[CH-]S(C)(=O)=O)cc1,214
[CH2]S(=O)(=O)COC(=O)C=Cc1ccc(C)cc1,[CH2-]S(=O)(=O)COC(=O)C=Cc1ccc(C)cc1,237
[C]#Cc1ccc2cccc(C(C)(C)C)c2c1,[C-]#Cc1ccc2cccc(C(C)(C)C)c2c1,313
CN(C[S])C(=O)CCO,CN(C[S-])C(=O)CCO,274
CN(CS)C(=O)[CH]CO,CN(CS)C(=O)[CH-]CO,209
CN(CS)C(=O)CC[O],CN(CS)C(=O)CC[O-],245
[CH2]C(=O)c1nnccc1CSC1CCCNC1,[CH2-]C(=O)c1nnccc1CSC1CCCNC1,241
CC(=O)c1nnccc1CSC1CCC[N]C1,CC(=O)c1nnccc1CSC1CCC[N-]C1,151
[C]#CC#N,[C-]#CC#N,417